Distorted molecules, calculated positions (Å) and forces (eV/Å, ±0.009). Atoms in the order of the SMILES, hydrogens last

CS/C=C\C=C/C=O:

Energy above the relaxed shape: 0.28 eV

atom x y z Fx Fy Fz
C1 3.57 0.47 -0.10 0.15 -1.38 1.29
S2 2.03 -0.08 0.71 0.87 -0.04 0.50
C3 0.91 0.31 -0.52 -0.78 0.23 -0.38
C4 -0.42 0.15 -0.45 -0.57 -0.40 0.43
C5 -1.08 -0.40 0.72 -1.35 -0.15 -0.14
C6 -2.44 -0.63 0.86 1.65 0.88 -0.24
C7 -3.47 -0.29 -0.14 -1.01 -2.17 2.57
O8 -4.66 -0.55 0.02 0.66 0.51 -0.03
H9 4.39 0.25 0.63 -0.68 0.26 -0.62
H10 3.52 1.51 -0.30 0.06 0.91 -0.28
H11 3.71 -0.14 -0.98 0.17 0.06 -0.32
H12 1.31 0.74 -1.42 0.42 0.18 -0.48
H13 -1.04 0.41 -1.30 0.27 0.11 -0.01
H14 -0.42 -0.66 1.55 -0.29 -0.03 -0.12
H15 -2.79 -1.03 1.78 -0.32 -0.30 0.50
H16 -3.10 0.02 -1.04 0.74 1.33 -2.68

C#CN1C[C@@H]1[S@@](C)=O:

Energy above the relaxed shape: 1.18 eV

atom x y z Fx Fy Fz
C1 -1.82 1.56 1.92 0.01 -0.01 -0.02
C2 -1.10 1.25 1.00 -0.01 -0.04 0.04
N3 -0.34 0.87 -0.06 0.03 -0.05 0.00
C4 1.01 1.45 -0.15 0.03 0.09 -0.04
C5 0.83 0.05 0.26 0.09 0.21 -0.33
S6 1.24 -1.24 -0.93 0.23 2.23 -4.45
C7 -0.34 -2.07 -0.82 -0.01 0.01 -0.34
O8 1.31 -0.46 -2.52 -0.45 -2.35 5.18
H9 -2.46 1.85 2.71 0.00 0.00 0.00
H10 1.29 2.17 0.61 -0.02 -0.02 0.03
H11 1.32 1.64 -1.17 0.00 -0.06 -0.02
H12 0.98 -0.23 1.30 0.02 -0.08 -0.05
H13 -0.31 -2.91 -1.52 -0.02 0.02 0.00
H14 -1.12 -1.36 -1.09 0.01 -0.01 0.00
H15 -0.48 -2.44 0.20 0.08 0.05 0.01

C=C(C)CSCc1ccncc1:

Energy above the relaxed shape: 1.22 eV

atom x y z Fx Fy Fz
C1 -1.38 -1.53 1.18 -0.46 -1.05 2.34
C2 -1.84 -1.33 -0.04 0.54 -1.36 -1.24
C3 -2.41 -2.50 -0.89 1.28 1.81 -0.23
C4 -1.65 -0.01 -0.69 -1.44 0.34 -1.32
S5 -0.49 0.03 -2.10 0.01 -0.07 0.53
C6 1.02 -0.29 -1.14 1.27 -1.98 -4.35
C7 1.41 0.68 -0.22 0.42 6.28 1.82
C8 1.62 0.46 1.14 1.06 0.40 0.27
C9 2.05 1.46 1.99 -0.69 2.07 -1.12
N10 2.14 2.79 1.59 1.26 -2.58 5.41
C11 1.95 3.05 0.38 -1.70 -0.28 -5.44
C12 1.52 2.09 -0.58 0.17 -1.53 -1.18
H13 -1.59 -2.50 1.70 0.41 0.83 -0.65
H14 -1.01 -0.75 1.85 -0.03 -0.12 -0.60
H15 -1.85 -2.56 -1.87 -0.42 -0.31 1.26
H16 -3.39 -2.17 -1.14 -1.11 -0.11 -0.34
H17 -2.45 -3.40 -0.30 0.17 -0.23 -0.20
H18 -1.38 0.73 0.03 0.28 0.45 0.34
H19 -2.63 0.30 -1.14 0.82 -0.14 0.27
H20 0.97 -1.25 -0.72 -0.45 -1.49 0.93
H21 1.88 -0.46 -1.91 -1.57 0.55 0.91
H22 1.62 -0.52 1.52 -0.27 -1.23 0.41
H23 2.23 1.28 3.04 0.07 -0.07 0.09
H24 2.04 4.07 0.02 0.09 0.22 0.23
H25 1.33 2.39 -1.67 0.29 -0.39 1.87

C/C=C(\C)[Si](C)(C)C:

Energy above the relaxed shape: 0.39 eV

atom x y z Fx Fy Fz
C1 -1.24 3.00 0.04 -0.41 -0.77 0.30
C2 -0.31 1.80 0.17 -2.98 0.05 -0.88
C3 -0.62 0.54 -0.17 0.32 -0.69 0.32
C4 -1.97 0.05 -0.70 2.49 0.30 -2.24
Si5 0.69 -0.78 0.11 -0.91 -0.36 0.32
C6 -0.05 -2.19 1.15 0.08 0.57 0.05
C7 2.17 -0.09 0.96 -0.47 -1.35 2.55
C8 1.20 -1.48 -1.53 -1.02 -1.55 -0.31
H9 -2.24 2.76 -0.37 0.77 0.07 0.15
H10 -0.76 3.72 -0.60 -0.02 0.50 -0.15
H11 -1.43 3.46 1.03 0.26 -0.05 -0.32
H12 0.62 2.02 0.55 1.85 0.34 0.70
H13 -1.79 -0.58 -1.62 -0.19 0.72 0.85
H14 -2.46 -0.57 -0.04 -1.08 -1.19 1.64
H15 -2.57 0.87 -0.99 -0.85 0.68 -0.27
H16 0.70 -2.96 1.30 0.02 -0.16 -0.03
H17 -0.92 -2.63 0.67 0.05 -0.05 -0.05
H18 -0.37 -1.83 2.13 0.06 -0.01 -0.18
H19 1.93 0.35 1.97 0.02 -0.36 -0.88
H20 2.90 -0.89 1.17 -0.28 0.19 -0.16
H21 2.65 0.63 0.42 1.11 1.71 -1.34
H22 0.34 -1.93 -2.09 0.55 0.33 0.59
H23 1.94 -2.29 -1.43 -0.02 0.23 0.02
H24 1.58 -0.73 -2.17 0.64 0.87 -0.67

C=CCc1ccc([S@@](C)=O)cc1:

Energy above the relaxed shape: 0.16 eV

atom x y z Fx Fy Fz
C1 2.64 -0.58 -1.63 -0.02 -0.05 -0.04
C2 1.91 -1.42 -2.37 0.00 0.04 0.05
C3 0.44 -1.69 -2.19 0.03 0.00 -0.01
C4 -0.19 -0.93 -1.06 -0.02 0.01 0.03
C5 -0.75 0.33 -1.27 0.01 -0.01 -0.04
C6 -1.31 1.06 -0.23 -0.01 0.00 0.03
C7 -1.30 0.52 1.05 0.00 -0.02 0.00
S8 -2.05 1.44 2.38 0.02 -0.09 0.03
C9 -0.51 1.99 3.13 1.26 -1.96 0.70
O10 -2.67 2.65 1.78 0.03 0.02 0.00
C11 -0.76 -0.74 1.29 -0.02 0.02 0.02
C12 -0.20 -1.45 0.23 0.01 -0.01 -0.04
H13 2.21 -0.02 -0.82 -0.01 0.01 0.01
H14 3.70 -0.45 -1.83 0.02 0.00 -0.01
H15 2.39 -1.97 -3.17 0.01 -0.01 -0.01
H16 0.30 -2.76 -2.03 -0.01 0.00 0.00
H17 -0.07 -1.45 -3.12 0.00 0.00 0.00
H18 -0.76 0.75 -2.27 0.00 0.00 0.01
H19 -1.77 2.03 -0.38 0.00 0.00 0.00
H20 0.12 1.04 3.48 -1.42 2.15 -0.78
H21 -0.78 2.61 3.98 0.04 -0.06 0.05
H22 0.03 2.57 2.39 0.07 -0.06 0.01
H23 -0.78 -1.17 2.28 0.00 0.00 -0.01
H24 0.23 -2.43 0.41 -0.01 0.01 0.01

C=C(/C=C/O)c1ccco1:

Energy above the relaxed shape: 4.57 eV

atom x y z Fx Fy Fz
C1 0.74 1.48 -1.32 -0.11 2.96 -1.47
C2 0.21 0.72 -0.35 -3.53 10.57 -1.63
C3 -0.84 1.22 0.56 -0.01 -0.41 0.21
C4 -1.88 1.94 0.11 0.08 -0.05 -0.10
O5 -2.87 2.47 0.88 0.10 -0.03 -0.02
C6 0.78 -0.35 -0.35 -0.33 -19.39 8.39
C7 0.11 -1.65 0.65 1.40 2.11 -1.77
C8 0.95 -2.79 0.45 -1.46 1.80 0.41
C9 1.91 -2.40 -0.42 -0.28 0.71 -0.09
O10 1.73 -1.10 -0.78 4.11 1.41 -3.67
H11 0.46 2.51 -1.43 0.10 0.12 -0.21
H12 1.48 1.07 -2.00 0.03 0.03 -0.04
H13 -0.76 0.98 1.61 0.05 -0.03 -0.04
H14 -2.03 2.14 -0.93 0.00 0.02 0.00
H15 -2.67 2.30 1.80 -0.01 -0.02 0.00
H16 -0.77 -1.58 1.26 -0.12 -0.02 0.10
H17 0.85 -3.77 0.89 -0.02 -0.01 0.01
H18 2.75 -2.90 -0.86 0.00 0.22 -0.09

CC(=O)C[C@@H](O)CCO:

Energy above the relaxed shape: 0.31 eV

atom x y z Fx Fy Fz
C1 -2.16 -1.76 2.10 3.35 0.78 1.27
C2 -0.95 -1.51 1.18 -0.20 0.45 0.01
O3 -0.15 -2.37 0.87 -0.32 -0.28 0.33
C4 -0.79 -0.10 0.65 -0.47 0.24 -0.37
C5 0.49 0.13 -0.16 0.20 -1.49 0.18
O6 0.54 -0.78 -1.27 -0.14 -0.43 -0.15
C7 0.59 1.50 -0.71 1.40 1.25 1.09
C8 1.89 1.75 -1.51 -0.48 -0.22 1.83
O9 1.80 1.18 -2.75 -0.02 -1.80 -1.30
H10 -2.15 -2.80 2.36 -0.24 -0.38 0.34
H11 -3.01 -1.45 1.62 -2.12 0.57 -1.09
H12 -2.01 -1.07 3.00 -0.26 -1.05 -0.95
H13 -0.82 0.62 1.47 -0.16 -0.09 -0.03
H14 -1.66 0.11 -0.02 0.51 -0.08 0.51
H15 1.37 -0.12 0.47 -0.38 0.38 -0.06
H16 0.51 -1.68 -0.91 0.06 0.56 -0.03
H17 -0.26 1.75 -1.31 -0.55 0.05 -0.50
H18 0.58 2.19 0.17 -0.03 -0.25 -0.46
H19 2.76 1.39 -0.91 -0.46 0.06 -0.35
H20 2.03 2.81 -1.64 0.05 0.56 -0.12
H21 1.54 0.24 -2.62 0.28 1.18 -0.15

C[S@@](=O)[C@H](c1ccccc1)c1ccc(C#N)cc1:

Energy above the relaxed shape: 6.54 eV

atom x y z Fx Fy Fz
C1 3.11 -0.25 -1.45 -0.98 -2.22 -2.15
S2 2.00 -1.35 -0.38 1.39 1.88 -1.60
O3 2.48 -0.86 0.90 0.16 -0.34 2.28
C4 0.42 -0.46 -0.78 3.04 0.61 -1.62
C5 0.50 1.00 -0.37 0.51 1.18 0.29
C6 0.55 1.53 1.04 -0.04 4.06 -11.75
C7 0.75 2.96 1.10 -0.77 -2.96 3.95
C8 0.73 3.85 0.17 -0.72 -4.68 -8.11
C9 0.60 3.18 -1.37 1.17 3.18 5.58
C10 0.62 1.87 -1.56 -1.09 -0.64 3.38
C11 -0.63 -1.11 -0.12 1.56 -2.10 6.94
C12 -0.58 -1.58 1.25 4.32 0.62 1.02
C13 -1.55 -2.27 1.90 0.25 -0.84 2.22
C14 -2.71 -2.52 1.23 -6.53 -0.14 -3.47
C15 -3.99 -3.13 1.90 16.84 9.08 -9.65
N16 -4.76 -3.62 2.41 -13.83 -8.34 8.82
C17 -2.99 -2.03 -0.16 6.28 0.80 4.22
C18 -1.76 -1.29 -0.67 -9.18 -2.69 -3.18
H19 3.02 0.77 -1.14 -0.10 0.33 0.51
H20 4.14 -0.66 -1.37 -0.77 0.29 0.04
H21 2.73 -0.35 -2.53 0.79 0.22 1.28
H22 0.41 -0.77 -1.90 -0.37 1.41 1.52
H23 0.66 0.88 1.72 0.55 -4.51 5.74
H24 0.76 3.25 2.12 0.36 0.80 1.13
H25 0.77 4.84 0.10 0.26 3.72 0.65
H26 0.72 3.86 -2.13 -0.16 1.22 -1.49
H27 0.46 1.59 -2.56 0.15 -1.32 -1.14
H28 0.42 -1.47 1.87 -1.93 0.00 -1.44
H29 -1.47 -2.68 2.96 0.19 0.92 -1.69
H30 -3.89 -2.27 -0.63 -0.85 0.10 -0.81
H31 -1.83 -0.89 -1.64 -0.51 0.34 -1.47